Conformers of N#C[C@H]1CCCCCN1 (calculated, isolated molecules, atoms numbered as in the SMILES, hydrogens last, from a machine-learned potential, ±0.4 kJ/mol)

conformer: shape, ΔE (kJ/mol)
- 1: differs in other angles, 0.00
- 2: differs in other angles, 4.31
- 3: differs in other angles, 5.54
- 4: differs in other angles, 10.33
- 5: differs in other angles, 24.09